Bond strengths of COc1cc(Br)n[nH]1 (calculated, isolated molecules, 298.15 K, machine-learned potential, ±0.5 kcal/mol)

bond: radicals formed; bond dissociation enthalpy (kcal/mol)
C-O: [CH3] + [O]c1cc(Br)n[nH]1; 56.4
C-Br: COc1c[c]n[nH]1 + [Br]; 84.4
N-H: COC1=CC(Br)=N[N]1 + [H]; 94.8
C-H: [CH2]Oc1cc(Br)n[nH]1 + [H]; 99.4
C-O: C[O] + Brc1c[c][nH]n1; 107.7
C-H: COc1[c]c(Br)n[nH]1 + [H]; 122.2